## Isomers, computed (isolated molecules, 298.15 K)

### C15H19NO (±3 kJ/mol)

{"isomer": "O=C(N[C@H]1CC[C@@H]2CCC[C@@H]21)c1ccccc1", "relative_enthalpy_kj_per_mol": 0}
{"isomer": "C=C[C@H]1CC[C@H](C(N)=O)[C@@H](c2ccccc2)C1", "relative_enthalpy_kj_per_mol": 27}
{"isomer": "CC(C)(C)[C@H](CO)c1ccc2cnccc2c1", "relative_enthalpy_kj_per_mol": 54}
{"isomer": "CCOc1ccc2ccncc2c1C(C)(C)C", "relative_enthalpy_kj_per_mol": 122}
{"isomer": "C=C/C=C(\\C(=O)C(C)(C)C)c1ccc(N)cc1", "relative_enthalpy_kj_per_mol": 137}
{"isomer": "CC(=O)c1cccc(N[C@H]2CC[C@@H]3C[C@@H]32)c1C", "relative_enthalpy_kj_per_mol": 140}
{"isomer": "COc1ccc(/C=C/C=C/C=C/N(C)C)cc1", "relative_enthalpy_kj_per_mol": 260}
{"isomer": "C#CCN(COCC)c1ccc2c(c1)CCC2", "relative_enthalpy_kj_per_mol": 299}

### C10H14O (±2 kJ/mol)

{"isomer": "CC(=O)C#CC1CCCCC1", "relative_enthalpy_kj_per_mol": 0}
{"isomer": "C#C[C@H]1CCC(=O)[C@H](CC)C1", "relative_enthalpy_kj_per_mol": 1}
{"isomer": "C=CC/C=C/C=C/CC(C)=O", "relative_enthalpy_kj_per_mol": 17}
{"isomer": "CC(C)(C)c1cc2c(o1)CC2", "relative_enthalpy_kj_per_mol": 68}
{"isomer": "C=CC[C@H](CC#CC)CC=O", "relative_enthalpy_kj_per_mol": 92}
{"isomer": "CC#CC/C(O)=C/C1CCC1", "relative_enthalpy_kj_per_mol": 136}
{"isomer": "C=CC/C=C/[C@H](C=C)OC=C", "relative_enthalpy_kj_per_mol": 137}
{"isomer": "C(=C\\[C@H]1C[C@@H]1C1CC1)/[C@H]1CO1", "relative_enthalpy_kj_per_mol": 202}

### C14H12N4O3S (±1.3 kJ/mol)

{"isomer": "C=Cc1cc(/C=C(\\N=N\\c2cscn2)OC)ccc1[N+](=O)[O-]", "relative_enthalpy_kj_per_mol": 0}
{"isomer": "C=Cc1cc(/C=C(/N=N/c2cscn2)OC)ccc1[N+](=O)[O-]", "relative_enthalpy_kj_per_mol": 4}

### C11H16O2S (±3 kJ/mol)

{"isomer": "CC(=O)O[C@H](CC(C)C)c1cccs1", "relative_enthalpy_kj_per_mol": 0}
{"isomer": "CC(C)(Cc1ccccc1)S(C)(=O)=O", "relative_enthalpy_kj_per_mol": 30}
{"isomer": "CC(C)(CS(C)(=O)=O)c1ccccc1", "relative_enthalpy_kj_per_mol": 44}
{"isomer": "C=C[C@H](CC(=O)O)S/C=C\\C1CCC1", "relative_enthalpy_kj_per_mol": 175}
{"isomer": "C=C[C@H](S/C=C/C(=O)OC)C1CCC1", "relative_enthalpy_kj_per_mol": 201}

### C14H24 (±1 kJ/mol)

{"isomer": "C=C[C@H](C[C@@H](C=C)C(C)(C)C)C1CC1", "relative_enthalpy_kj_per_mol": 0}
{"isomer": "C=C[C@@H](C[C@@H](C=C)C(C)(C)C)C1CC1", "relative_enthalpy_kj_per_mol": 3}

### C12H13NO2 (±1 kJ/mol)

{"isomer": "O=C(O)[C@H]1C=CCC[C@@H]1c1ccncc1", "relative_enthalpy_kj_per_mol": 0}
{"isomer": "O=C(O)[C@H]1C=CCC[C@H]1c1ccncc1", "relative_enthalpy_kj_per_mol": 5}

### C10H12ClN3 (±3 kJ/mol)

{"isomer": "N#C[C@](N)(CCCl)c1ccc(N)cc1", "relative_enthalpy_kj_per_mol": 0}
{"isomer": "N#C[C@](N)(CN)Cc1ccc(Cl)cc1", "relative_enthalpy_kj_per_mol": 7}
{"isomer": "ClC1(/C=N/c2ncccn2)CCCC1", "relative_enthalpy_kj_per_mol": 39}
{"isomer": "C#C[C@H](NC)c1ncc(N)c(C)c1Cl", "relative_enthalpy_kj_per_mol": 189}

### C10H9NO4 (±3 kJ/mol)

{"isomer": "O=Cc1cccc(C(=O)NCC(=O)O)c1", "relative_enthalpy_kj_per_mol": 0}
{"isomer": "Nc1ccc(C(=O)C(=O)CC(=O)O)cc1", "relative_enthalpy_kj_per_mol": 37}
{"isomer": "O=C(/C=C\\[C@H](O)C(=O)O)c1ccncc1", "relative_enthalpy_kj_per_mol": 111}
{"isomer": "N#CCCC(=O)OC(=O)Cc1ccco1", "relative_enthalpy_kj_per_mol": 122}
{"isomer": "O=[N+]([O-])c1ccc([C@H]2C=CCOO2)cc1", "relative_enthalpy_kj_per_mol": 662}